## Heats of reaction (calculated, isolated molecules, 298.15 K, ±0.02 to 0.05 eV)

reaction	type	reaction enthalpy (eV)
C=C(C)CC(C=O)c1ccncc1 + nitric acid (O[N+](=O)[O-]) = C=C(C)CC(C=O)c1ccncc1[N+](=O)[O-] + water (O)	nitration of the aromatic ring with nitric acid	-1.124
C=C(C)CC(C=O)c1ccncc1 + water (O) = CC(CO)CC(C=O)c1ccncc1	addition of water to the C=C bond	-0.305
C=C(C)CC(C=O)c1ccncc1 + nitric acid (O[N+](=O)[O-]) = C=C(C)CC(C=O)c1ccnc([N+](=O)[O-])c1 + water (O)	nitration of the aromatic ring with nitric acid	-1.213
C=C(C)CC(C=O)c1ccncc1 + hydroxylamine (NO) = C=C(C)CC(C=NO)c1ccncc1 + water (O)	oxime formation	-0.557
C=C(C)CC(C=O)c1ccncc1 + chlorine (ClCl) = C=C(C)CC(C=O)c1ccncc1Cl + hydrogen chloride (Cl)	chlorination of the aromatic ring	-1.224
C=C(C)CC(C=O)c1ccncc1 + chlorine (ClCl) = C=C(CCl)CC(C=O)c1ccncc1 + hydrogen chloride (Cl)	chlorination of a saturated carbon	-1.204
C=C(C)CC(C=O)c1ccncc1 + water (O) = CC(C)(O)CC(C=O)c1ccncc1	addition of water to the C=C bond	-0.551
C=C(C)CC(C=O)c1ccncc1 + hydrogen bromide (Br) = CC(C)(Br)CC(C=O)c1ccncc1	addition of hydrogen bromide to the C=C bond	-0.828
COC(=O)c1cc(NC(C)=O)on1 + methane (C) = CC(=O)Nc1cc(C)no1 + methyl formate (COC=O)	exchange of groups with methane	0.112
COC(=O)c1cc(NC(C)=O)on1 + chlorine (ClCl) = COC(=O)c1cc(NC(=O)CCl)on1 + hydrogen chloride (Cl)	chlorination of a saturated carbon	-1.124
COC(=O)c1cc(NC(C)=O)on1 + water (O) = acetic acid (CC(=O)O) + COC(=O)c1cc(N)on1	hydrolysis of the C(=O)-N bond	0.008
COC(=O)c1cc(NC(C)=O)on1 + chlorine (ClCl) = CC(=O)Nc1cc(C(=O)OCCl)no1 + hydrogen chloride (Cl)	chlorination of a saturated carbon	-1.196
COC(=O)c1cc(NC(C)=O)on1 + chlorine (ClCl) = COC(=O)c1noc(NC(C)=O)c1Cl + hydrogen chloride (Cl)	chlorination of the aromatic ring	-0.877
COC(=O)c1cc(NC(C)=O)on1 + nitric acid (O[N+](=O)[O-]) = COC(=O)c1noc(NC(C)=O)c1[N+](=O)[O-] + water (O)	nitration of the aromatic ring with nitric acid	-0.924
COC(=O)c1cc(NC(C)=O)on1 + methane (C) = ethane (CC) + COC(=O)c1cc(NC=O)on1	exchange of groups with methane	0.412
COC(=O)c1cc(NC(C)=O)on1 + water (O) = CC(=O)Nc1cc(C(=O)O)no1 + methanol (CO)	hydrolysis of the C(=O)-O bond	0.217
CN(C)C1(CN)CCC1 + chlorine (ClCl) = CN(C)C1(CN)CCC1Cl + hydrogen chloride (Cl)	chlorination of a saturated carbon	-1.412
CN(C)C1(CN)CCC1 + methane (C) = methylamine (CN) + CN(C)C1(C)CCC1	exchange of groups with methane	0.144
CN(C)C1(CN)CCC1 + hydrogen ([H][H]) = CCC(C)(CN)N(C)C	opening of the four-membered ring with hydrogen	-1.385
CN(C)C1(CN)CCC1 + chlorine (ClCl) = CN(C)C1(CN)CC(Cl)C1 + hydrogen chloride (Cl)	chlorination of a saturated carbon	-1.393
CN(C)C1(CN)CCC1 + hydrogen ([H][H]) = CCCC(CN)N(C)C	opening of the four-membered ring with hydrogen	-1.379
CSc1ccc(C#CC2(C(N)=O)CCC2(Cl)C=CS(C)(=O)=O)cc1 + hydrogen chloride (Cl) = CSc1ccc(C#CC2(C(N)=O)CCC2(Cl)CC(Cl)S(C)(=O)=O)cc1	addition of hydrogen chloride to the C=C bond	-0.505
CSc1ccc(C#CC2(C(N)=O)CCC2(Cl)C=CS(C)(=O)=O)cc1 + hydrogen peroxide (OO) = CS(=O)c1ccc(C#CC2(C(N)=O)CCC2(Cl)C=CS(C)(=O)=O)cc1 + water (O)	oxidation of the sulfur atom with hydrogen peroxide	-2.132
CSc1ccc(C#CC2(C(N)=O)CCC2(Cl)C=CS(C)(=O)=O)cc1 + hydrogen chloride (Cl) = CSc1ccc(C#CC2(C(N)=O)CCC2(Cl)C(Cl)CS(C)(=O)=O)cc1	addition of hydrogen chloride to the C=C bond	-0.504
CSc1ccc(C#CC2(C(N)=O)CCC2(Cl)C=CS(C)(=O)=O)cc1 + methane (C) = CSc1ccc(C#CC2(C)CCC2(Cl)C=CS(C)(=O)=O)cc1 + formamide (NC=O)	exchange of groups with methane	0.322
CSc1ccc(C#CC2(C(N)=O)CCC2(Cl)C=CS(C)(=O)=O)cc1 + hydrogen ([H][H]) = CCC(Cl)(C=CS(C)(=O)=O)C(C#Cc1ccc(SC)cc1)C(N)=O	opening of the four-membered ring with hydrogen	-1.268
CSc1ccc(C#CC2(C(N)=O)CCC2(Cl)C=CS(C)(=O)=O)cc1 = CSc1ccc(C#CC2(C(N)=O)CC=C2C=CS(C)(=O)=O)cc1 + hydrogen chloride (Cl)	loss of hydrogen chloride	0.642
CSc1ccc(C#CC2(C(N)=O)CCC2(Cl)C=CS(C)(=O)=O)cc1 + bromine (BrBr) = CSc1ccc(C#CC2(C(N)=O)CCC2(Cl)C(Br)C(Br)S(C)(=O)=O)cc1	addition of bromine to the C=C bond	-0.849
CSc1ccc(C#CC2(C(N)=O)CCC2(Cl)C=CS(C)(=O)=O)cc1 + chlorine (ClCl) = CS(=O)(=O)C=CC1(Cl)CCC1(C#Cc1ccc(SCCl)cc1)C(N)=O + hydrogen chloride (Cl)	chlorination of a saturated carbon	-1.005